Binding of pairs of molecules, computed (isolated molecules, best geometry found, against the relaxed molecules far apart, ±0.004 eV):

| pair | binding energy (eV) | closest contact |
| --- | --- | --- |
| C[C@@H]([SiH3])C=O with trimethylamine, CN(C)C | 0.309 | H···H 2.45 Å |
| hydrogen fluoride, F with hydrazine, NN | 0.542 | H···N 1.67 Å |
| SN1CC1 with chloroform, ClC(Cl)Cl | 0.254 | N···H 2.23 Å |
| C#CCC(N)=S with c1cnc[nH]1 | 0.487 | H···N 1.90 Å |
| C[Si](C)(C)CO with acetaldehyde, CC=O | 0.187 | H···O 2.54 Å |
| FC(F)CP with formaldehyde, C=O | 0.156 | H···O 2.55 Å |
| pyridine, c1ccncc1 with pyridine, c1ccncc1 | 0.151 | H···N 2.62 Å |
| C[C@@H](C#N)N=O with ammonia, N | 0.207 | H···N 2.54 Å |